Calculated deprotonation enthalpies (isolated molecules, 298.15 K, machine-learned potential, ±0.5 kcal/mol):

CC(C#N)CCBr:

{"ion_formed": "C[C-](C#N)CCBr", "atom": "C", "deprotonation_enthalpy_kcal_per_mol": 366.3}

CC(C#N)CCC#N:

{"ion_formed": "CC(C#N)C[CH-]C#N", "atom": "C", "deprotonation_enthalpy_kcal_per_mol": 362.2}
{"ion_formed": "C[C-](C#N)CCC#N", "atom": "C", "deprotonation_enthalpy_kcal_per_mol": 364.9}

CC(C#N)CCC(C)(C)C:

{"ion_formed": "C[C-](C#N)CCC(C)(C)C", "atom": "C", "deprotonation_enthalpy_kcal_per_mol": 375.7}

CC(C#N)CCC(F)(F)F:

{"ion_formed": "C[C-](C#N)CCC(F)(F)F", "atom": "C", "deprotonation_enthalpy_kcal_per_mol": 368.0}